Calculated enthalpies of isomers (gas phase, 298.15 K)

C12H15BO3 (±0.7 kcal/mol)

| isomer | enthalpy above the lowest of these (kcal/mol) |
| --- | --- |
| Cc1ccc([C@@H]2CC[C@@H](B(O)O)C2=O)cc1 | 0.0 |
| C=CO[C@@H](/C=C/B(O)O)c1ccc(C)cc1 | 40.9 |
| C=C[C@@H](OC/C=C\B(O)O)c1ccccc1 | 45.3 |
| C=C[C@@H](OC/C=C/c1ccccc1)B(O)O | 46.2 |
| COc1ccc([C@@H]2C[C@H]2/C=C/B(O)O)cc1 | 47.5 |

C10H13NO3 (±0.6 kcal/mol)

| isomer | enthalpy above the lowest of these (kcal/mol) |
| --- | --- |
| CC(=O)NC(O)(O)Cc1ccccc1 | 0.0 |
| CCOC(=O)OCc1ccc(N)cc1 | 13.3 |
| O=C(O)CC[C@@H](CO)c1ccncc1 | 14.7 |
| CC(=O)C[C@@H]1C(=O)NC(=O)[C@H]1C1CC1 | 17.6 |
| O=C(CCO)NCOc1ccccc1 | 23.2 |
| COCC[C@@H](C(=O)O)c1ccncc1 | 25.7 |
| CC(=O)CCNC(=O)Cc1ccco1 | 25.8 |
| CO[C@@](O)(Cc1ccncc1)C(C)=O | 33.1 |
| CC(C)N(Oc1ccccc1)C(=O)O | 44.7 |
| O=C1NC(=O)[C@@H](C2CCC2)[C@@H]1[C@@H]1CO1 | 46.4 |
| Nc1ccc(COCOCC=O)cc1 | 49.0 |
| COc1cc(C(C)C)cc([N+](=O)[O-])c1 | 89.5 |

C11H8O (±0.5 kcal/mol)

| isomer | enthalpy above the lowest of these (kcal/mol) |
| --- | --- |
| O=Cc1ccc2ccccc2c1 | 0.0 |
| 1-formylnaphthalene, O=Cc1cccc2ccccc12 | 1.0 |
| C#Cc1cc2ccc(C)cc2o1 | 46.1 |
| C#Cc1cccc(/C=C/C=O)c1 | 55.8 |
| C#CCOc1cccc(C#C)c1 | 94.5 |

C16H26ClNO2S (±0.3 kcal/mol)

| isomer | enthalpy above the lowest of these (kcal/mol) |
| --- | --- |
| CCO[C@@H]1CC[C@@H]2CCC[C@@H]3SCN[C@H](Cl)[C@]23C[C@H]1C=O | 0.0 |
| CCO[C@@H]1CC[C@@H]2CCC[C@@H]3SCN[C@@H](Cl)[C@@]23C[C@@H]1C=O | 1.1 |
| CCO[C@@H]1CC[C@@H]2CCC[C@H]3SCN[C@H](Cl)[C@]23C[C@@H]1C=O | 3.0 |
| CCO[C@@H]1CC[C@@H]2CCC[C@H]3SCN[C@H](Cl)[C@]23C[C@H]1C=O | 3.2 |